Enthalpies of homolysis of COC1CNCC1Cl, calculated (gas phase, 298.15 K, from a machine-learned potential, ±1.9 kJ/mol)

| bond | radicals formed | enthalpy of homolysis (kJ/mol) |
| --- | --- | --- |
| C-O | methyl radical, [CH3] + [O]C1CNCC1Cl | 345 |
| C-Cl | COC1[CH]CNC1 + chlorine atom, [Cl] | 352 |
| C-O | methoxy radical, C[O] + ClC1[CH]CNC1 | 359 |
| C-H | COC1CN[CH]C1Cl + hydrogen atom, [H] | 373 |
| C-H | COC1[CH]NCC1Cl + hydrogen atom, [H] | 386 |
| N-H | COC1C[N]CC1Cl + hydrogen atom, [H] | 391 |
| C-H | CO[C]1CNCC1Cl + hydrogen atom, [H] | 394 |
| C-H | [CH2]OC1CNCC1Cl + hydrogen atom, [H] | 401 |
| C-H | COC1CNC[C]1Cl + hydrogen atom, [H] | 404 |